Distorted molecules: calculated positions (Å), relaxed positions (Å), forces (meV/Å, ±9) and work on the way back, half of force times distance (meV); atoms in the order of the SMILES, hydrogens last

CC(=O)OCC(=O)O[C@@H](C)CCCl:

{"atoms": ["C", "C", "O", "O", "C", "C", "O", "O", "C", "C", "C", "C", "Cl", "H", "H", "H", "H", "H", "H", "H", "H", "H", "H", "H", "H", "H"],
 "positions": [[-2.981, 1.179, -3.255], [-2.381, 0.921, -1.874], [-2.755, 0.085, -1.179], [-1.513, 1.872, -1.693], [-0.857, 1.758, -0.446], [0.066, 0.618, -0.501], [0.478, -0.058, -1.523], [0.632, 0.339, 0.712], [1.585, -0.767, 0.855], [2.971, -0.203, 0.457], [1.47, -1.184, 2.28], [0.205, -1.813, 2.657], [-0.168, -3.322, 1.821], [-3.726, 0.311, -3.444], [-3.505, 2.083, -3.32], [-2.32, 1.084, -4.135], [-1.479, 1.615, 0.4], [-0.225, 2.709, -0.261], [1.288, -1.555, 0.172], [2.947, 0.188, -0.572], [3.2, 0.668, 1.159], [3.814, -0.984, 0.549], [2.249, -1.946, 2.474], [1.713, -0.343, 2.867], [0.078, -2.103, 3.66], [-0.711, -1.14, 2.348]],
 "relaxed_positions": [[-3.046, 1.118, -3.287], [-2.439, 0.941, -1.932], [-2.713, 0.086, -1.133], [-1.511, 1.9, -1.69], [-0.833, 1.742, -0.461], [0.13, 0.575, -0.515], [0.442, -0.017, -1.511], [0.604, 0.333, 0.715], [1.588, -0.727, 0.828], [2.952, -0.185, 0.466], [1.504, -1.203, 2.263], [0.164, -1.81, 2.623], [-0.112, -3.341, 1.742], [-3.797, 0.354, -3.448], [-3.49, 2.108, -3.363], [-2.265, 1.044, -4.041], [-1.528, 1.596, 0.363], [-0.267, 2.656, -0.303], [1.297, -1.522, 0.144], [2.96, 0.167, -0.562], [3.221, 0.636, 1.129], [3.701, -0.97, 0.565], [2.293, -1.934, 2.437], [1.686, -0.354, 2.927], [0.111, -2.05, 3.681], [-0.656, -1.148, 2.362]],
 "forces": [[-968.0, -3839.0, -1153.0], [-1326.0, 2589.0, -6093.0], [-673.0, -3306.0, 3850.0], [1732.0, 1448.0, 2002.0], [1805.0, 1954.0, -329.0], [4808.0, -4941.0, -2617.0], [-2480.0, 3207.0, 3612.0], [-1161.0, 674.0, -379.0], [397.0, 872.0, -1482.0], [726.0, 4.0, 1051.0], [1809.0, -1502.0, -396.0], [-3917.0, 1582.0, -1357.0], [271.0, -700.0, -640.0], [960.0, 1537.0, 459.0], [-600.0, 1369.0, 106.0], [266.0, 338.0, 852.0], [-1021.0, 13.0, 569.0], [-1087.0, -1478.0, -481.0], [-78.0, -49.0, -88.0], [-27.0, -310.0, 438.0], [-134.0, -1151.0, -889.0], [-1402.0, 1138.0, -106.0], [6.0, 422.0, -165.0], [-4.0, 954.0, 1015.0], [266.0, 227.0, 1368.0], [1835.0, -1052.0, 854.0]],
 "work": [[167.0], [241.0], [73.0], [25.0], [8.0], [278.0], [132.0], [14.0], [38.0], [-2.0], [48.0], [106.0], [40.0], [-2.0], [10.0], [41.0], [14.0], [72.0], [0.0], [5.0], [30.0], [86.0], [6.0], [25.0], [25.0], [61.0]]}

Sum of the work: 1542 meV. Energy above the relaxed shape: 1599 meV

CC(=O)OC[C@@H](C=O)C(=O)O:

{"atoms": ["C", "C", "O", "O", "C", "C", "C", "O", "C", "O", "O", "H", "H", "H", "H", "H", "H", "H", "H"],
 "positions": [[2.734, -0.658, -0.503], [1.409, -0.08, -0.886], [0.778, -0.352, -1.877], [0.881, 0.967, 0.229], [-0.302, 1.395, -0.219], [-1.448, 0.496, 0.243], [-1.632, -0.702, -0.661], [-1.636, -1.854, -0.281], [-1.301, 0.249, 1.751], [-1.22, 1.182, 2.5], [-1.264, -1.01, 2.173], [2.586, -1.343, 0.33], [3.408, 0.126, -0.173], [3.149, -1.197, -1.347], [-0.39, 1.624, -1.279], [-0.312, 2.301, 0.376], [-2.356, 1.097, 0.124], [-1.8, -0.466, -1.718], [-1.374, -1.603, 1.402]],
 "relaxed_positions": [[2.734, -0.658, -0.503], [1.409, -0.08, -0.886], [0.778, -0.352, -1.877], [0.969, 0.793, 0.044], [-0.302, 1.395, -0.219], [-1.448, 0.496, 0.243], [-1.632, -0.702, -0.661], [-1.636, -1.854, -0.281], [-1.301, 0.249, 1.751], [-1.22, 1.182, 2.5], [-1.264, -1.01, 2.173], [2.586, -1.343, 0.33], [3.408, 0.126, -0.173], [3.149, -1.197, -1.347], [-0.39, 1.624, -1.279], [-0.312, 2.301, 0.376], [-2.356, 1.097, 0.124], [-1.8, -0.466, -1.718], [-1.374, -1.603, 1.402]],
 "forces": [[-204.0, 336.0, 270.0], [-687.0, 803.0, 903.0], [560.0, 978.0, 1819.0], [4306.0, -4707.0, -3423.0], [-2295.0, 2053.0, 937.0], [-416.0, -112.0, -131.0], [-77.0, 124.0, 259.0], [37.0, -91.0, -79.0], [9.0, 128.0, -107.0], [-25.0, -33.0, 38.0], [3.0, -96.0, 14.0], [-40.0, 28.0, 30.0], [-27.0, 26.0, 24.0], [-51.0, 16.0, -53.0], [238.0, -98.0, -137.0], [-1256.0, 656.0, -332.0], [-60.0, -49.0, -26.0], [-9.0, 2.0, -38.0], [-3.0, 35.0, 31.0]],
 "work": [[0.0], [0.0], [0.0], [916.0], [0.0], [0.0], [0.0], [0.0], [0.0], [0.0], [0.0], [0.0], [0.0], [0.0], [0.0], [0.0], [0.0], [0.0], [0.0]]}

Sum of the work: 916 meV. Energy above the relaxed shape: 1120 meV

C/N=C(/CC(C)C)OC:

{"atoms": ["C", "N", "C", "C", "C", "C", "C", "O", "C", "H", "H", "H", "H", "H", "H", "H", "H", "H", "H", "H", "H", "H", "H", "H"],
 "positions": [[-0.303, 1.528, -2.755], [0.18, 1.053, -1.408], [-0.557, 0.427, -0.674], [-0.223, 0.002, 0.756], [1.275, 0.031, 1.044], [2.033, -1.149, 0.248], [1.403, -0.22, 2.528], [-1.844, 0.201, -1.211], [-2.784, -0.532, -0.372], [-0.503, 0.675, -3.376], [-1.258, 2.172, -2.592], [0.444, 2.115, -3.144], [-0.836, 0.642, 1.427], [-0.673, -1.075, 0.838], [1.692, 1.009, 0.729], [1.869, -0.847, -0.852], [1.648, -2.066, 0.509], [3.085, -1.009, 0.365], [1.148, -1.198, 2.83], [2.453, -0.182, 2.687], [0.981, 0.512, 3.09], [-3.718, -0.539, -0.849], [-2.491, -1.6, -0.13], [-2.914, -0.105, 0.696]],
 "relaxed_positions": [[-0.287, 1.544, -2.703], [0.188, 1.09, -1.405], [-0.624, 0.437, -0.687], [-0.255, -0.054, 0.685], [1.236, 0.01, 0.998], [2.008, -1.023, 0.189], [1.454, -0.21, 2.491], [-1.89, 0.194, -1.144], [-2.799, -0.546, -0.344], [-0.47, 0.699, -3.369], [-1.219, 2.105, -2.624], [0.474, 2.178, -3.149], [-0.812, 0.542, 1.415], [-0.597, -1.085, 0.814], [1.594, 1.002, 0.724], [1.873, -0.864, -0.878], [1.67, -2.031, 0.439], [3.075, -0.969, 0.409], [1.07, -1.187, 2.797], [2.516, -0.182, 2.734], [0.95, 0.551, 3.086], [-3.738, -0.543, -0.89], [-2.469, -1.576, -0.213], [-2.951, -0.084, 0.631]],
 "forces": [[-2490.0, -302.0, 3021.0], [2782.0, 2308.0, -2675.0], [-3092.0, -1098.0, 1060.0], [-1471.0, -1438.0, -1531.0], [-376.0, -1546.0, -500.0], [-948.0, 5143.0, -2067.0], [2443.0, -576.0, -1974.0], [-747.0, -1343.0, 2110.0], [1677.0, -299.0, 2438.0], [-306.0, -241.0, -373.0], [1530.0, -1235.0, -493.0], [1634.0, 1271.0, -978.0], [557.0, -331.0, -202.0], [1069.0, 1740.0, 274.0], [-222.0, -609.0, 291.0], [21.0, -1069.0, 1456.0], [-629.0, -2113.0, 454.0], [735.0, -396.0, 530.0], [-894.0, -1080.0, 211.0], [1120.0, 140.0, 671.0], [-1507.0, 1946.0, 1749.0], [-1089.0, 148.0, -804.0], [-26.0, 1062.0, -846.0], [229.0, -84.0, -1823.0]],
 "work": [[56.0], [50.0], [91.0], [118.0], [35.0], [397.0], [96.0], [93.0], [24.0], [-9.0], [79.0], [67.0], [24.0], [29.0], [12.0], [-10.0], [-60.0], [0.0], [25.0], [51.0], [58.0], [27.0], [48.0], [54.0]]}

Sum of the work: 1355 meV. Energy above the relaxed shape: 1362 meV

CC(=O)CCO:

{"atoms": ["C", "C", "O", "C", "C", "O", "H", "H", "H", "H", "H", "H", "H", "H"],
 "positions": [[0.626, 0.294, -2.049], [0.313, 0.481, -0.571], [0.925, 1.319, 0.147], [-0.461, -0.658, 0.107], [-0.616, -0.345, 1.819], [-1.056, 0.917, 1.927], [-0.102, 0.213, -2.548], [1.272, 1.061, -2.34], [1.206, -0.717, -2.146], [0.128, -1.623, -0.167], [-1.352, -0.637, -0.229], [-1.021, -1.028, 2.129], [0.548, -0.297, 2.298], [-0.74, 1.427, 1.671]],
 "relaxed_positions": [[0.712, 0.249, -1.983], [0.473, 0.419, -0.508], [0.949, 1.348, 0.112], [-0.393, -0.619, 0.169], [-0.48, -0.42, 1.67], [-1.1, 0.805, 2.006], [-0.24, 0.202, -2.51], [1.307, 1.075, -2.36], [1.229, -0.693, -2.167], [0.001, -1.611, -0.072], [-1.391, -0.565, -0.275], [-1.085, -1.207, 2.114], [0.522, -0.478, 2.104], [-0.501, 1.492, 1.699]],
 "forces": [[9956.0, -1326.0, 7750.0], [2575.0, 283.0, 2454.0], [-1753.0, -1516.0, -2290.0], [7054.0, 36.0, 4207.0], [14197.0, 12269.0, -9138.0], [-29231.0, -40479.0, 22261.0], [-10226.0, -950.0, -7062.0], [859.0, 1173.0, -635.0], [-937.0, 1751.0, 308.0], [-1288.0, 1487.0, 630.0], [-6470.0, -500.0, -2468.0], [-8771.0, -11919.0, 6549.0], [-2810.0, -848.0, -1400.0], [26846.0, 40537.0, -21170.0]],
 "work": [[714.0], [275.0], [-3.0], [371.0], [1186.0], [3789.0], [577.0], [30.0], [7.0], [121.0], [165.0], [1298.0], [249.0], [4229.0]]}

Sum of the work: 13007 meV. Energy above the relaxed shape: 10162 meV

FC(F)[C@@H]1O[C@H]1C(F)(F)F:

{"atoms": ["F", "C", "F", "C", "O", "C", "C", "F", "F", "F", "H", "H", "H"],
 "positions": [[-0.062, -1.723, -1.739], [-0.375, -0.418, -1.888], [-1.72, -0.324, -2.033], [0.026, 0.37, -0.674], [1.684, 0.334, -0.494], [0.331, -0.312, 0.578], [0.149, 0.407, 1.886], [0.208, 1.729, 1.748], [1.088, 0.044, 2.76], [-1.038, 0.096, 2.411], [0.1, -0.056, -2.799], [-0.33, 1.392, -0.655], [0.252, -1.388, 0.649]],
 "relaxed_positions": [[-0.062, -1.723, -1.739], [-0.375, -0.418, -1.888], [-1.72, -0.324, -2.033], [0.026, 0.37, -0.674], [1.371, 0.185, -0.247], [0.331, -0.312, 0.578], [0.149, 0.407, 1.886], [0.208, 1.729, 1.748], [1.088, 0.044, 2.76], [-1.038, 0.096, 2.411], [0.1, -0.056, -2.799], [-0.33, 1.392, -0.655], [0.252, -1.388, 0.649]],
 "forces": [[-93.0, 25.0, 17.0], [224.0, -33.0, -31.0], [-112.0, -46.0, 33.0], [3118.0, -62.0, 306.0], [-5514.0, -1231.0, 1852.0], [1357.0, 1214.0, -1916.0], [788.0, 288.0, -27.0], [-108.0, -87.0, 13.0], [-131.0, -12.0, -29.0], [-32.0, -57.0, -142.0], [1.0, 45.0, 86.0], [38.0, -77.0, 40.0], [464.0, 35.0, -203.0]],
 "work": [[0.0], [0.0], [0.0], [0.0], [1183.0], [0.0], [0.0], [0.0], [0.0], [0.0], [0.0], [0.0], [0.0]]}

Sum of the work: 1183 meV. Energy above the relaxed shape: 1654 meV

O/N=C/CC1CC1:

{"atoms": ["O", "N", "C", "C", "C", "C", "C", "H", "H", "H", "H", "H", "H", "H", "H", "H"],
 "positions": [[-1.565, 2.574, -1.488], [-1.3, 1.411, -1.515], [-0.329, 1.206, -0.95], [-0.013, -0.093, -0.665], [-0.233, -0.723, 0.564], [0.936, -1.943, 1.048], [1.05, -0.475, 1.596], [-2.305, 2.712, -2.162], [0.109, 1.851, -0.234], [1.263, -0.308, -0.976], [-0.476, -1.026, -1.403], [-1.149, -1.03, 1.042], [0.442, -2.594, 1.553], [1.55, -2.28, 0.5], [0.652, -0.168, 2.506], [1.778, 0.02, 1.191]],
 "relaxed_positions": [[-1.677, 2.83, -1.612], [-1.381, 1.458, -1.687], [-0.417, 1.166, -0.91], [0.053, -0.248, -0.814], [-0.085, -0.784, 0.588], [0.845, -1.86, 1.061], [0.976, -0.461, 1.602], [-2.405, 2.917, -2.231], [0.049, 1.936, -0.299], [1.107, -0.294, -1.103], [-0.51, -0.853, -1.524], [-1.101, -0.829, 0.959], [0.454, -2.622, 1.717], [1.6, -2.2, 0.367], [0.674, -0.282, 2.622], [1.819, 0.126, 1.267]],
 "forces": [[-6303.0, 12438.0, -2564.0], [-7204.0, -6559.0, -6796.0], [8960.0, -2664.0, 7141.0], [4398.0, -8727.0, -5898.0], [5432.0, -2428.0, 5363.0], [-7618.0, 11364.0, 4544.0], [-6311.0, -5155.0, -513.0], [1387.0, 165.0, 1618.0], [675.0, 1674.0, 81.0], [-3367.0, 712.0, 999.0], [801.0, 3251.0, 785.0], [-268.0, 562.0, -227.0], [-2887.0, -3849.0, 3568.0], [8233.0, -3806.0, -7795.0], [186.0, -31.0, 1855.0], [3886.0, 3051.0, -2159.0]],
 "work": [[2104.0], [722.0], [-198.0], [1261.0], [540.0], [848.0], [196.0], [-108.0], [48.0], [204.0], [220.0], [59.0], [329.0], [572.0], [111.0], [159.0]]}

Sum of the work: 7068 meV. Energy above the relaxed shape: 6862 meV